## Reaction enthalpies from bond strengths, calculated (gas phase, 298.15 K, bond dissociation enthalpies in kJ/mol, ±2 kJ/mol)

CC(=O)OCC(N)C#N + Br (hydrogen bromide) → CC(=O)OBr + CC(N)C#N
Broken: O-C in CC(=O)OCC(N)C#N 374.7, Br-H in Br (hydrogen bromide) 364.7
Formed: O-Br in CC(=O)OBr 177.8, C-H in CC(N)C#N 432.6
ΔH = 739.4 - 610.4 = 129.0 kJ/mol

CC(C)(C)C(C)(N)C#N + BrBr (bromine) → CC(C)(Br)C(C)(N)C#N + CBr (bromomethane)
Broken: C-C in CC(C)(C)C(C)(N)C#N 364.0, Br-Br in BrBr (bromine) 192.5
Formed: C-Br in CC(C)(Br)C(C)(N)C#N 286.3, C-Br in CBr (bromomethane) 293.5
ΔH = 556.5 - 579.8 = -23.3 kJ/mol

CC(C)(C)CC(N)C#N + BrBr (bromine) → N#CC(N)Br + CC(C)(C)CBr
Broken: C-C in CC(C)(C)CC(N)C#N 305.3, Br-Br in BrBr (bromine) 192.5
Formed: C-Br in N#CC(N)Br 220.1, C-Br in CC(C)(C)CBr 302.6
ΔH = 497.8 - 522.7 = -24.9 kJ/mol